**Calculated conformers (gas phase, atoms numbered as in the SMILES, hydrogens last, from a machine-learned potential, ±0.4 kJ/mol)**

**C=C(CCO)[C@H]1OCC[C@H]1NC(=O)[C@@H]1CC[C@@H](O)CN1C**

conformer	shape	relative energy (kJ/mol)
1	C1-C2-C3-C4 -30°; C2-C3-C4-O5 -57°; C3-C4-O5-H28 -75°; C1-C2-C6-O7 -7°; C9-C10-N11-C12 -81°; C12 on C14 equatorial; O18 on C17 equatorial; C21 on N20 axial; hydrogen bond O5-H···N20 1.85 Å	0.0
2	C1-C2-C3-C4 -13°; C2-C3-C4-O5 -66°; C3-C4-O5-H28 53°; C1-C2-C6-O7 -149°; C9-C10-N11-C12 -133°	24.8
3	C1-C2-C3-C4 -91°; C2-C3-C4-O5 -75°; C3-C4-O5-H28 47°; C1-C2-C6-O7 127°; C9-C10-N11-C12 -89°; hydrogen bond O5-H···O7 1.84 Å	35.4
4	C1-C2-C3-C4 -90°; C2-C3-C4-O5 175°; C3-C4-O5-H28 67°; C1-C2-C6-O7 -13°; C9-C10-N11-C12 -68°	42.8
5	C1-C2-C3-C4 -122°; C2-C3-C4-O5 58°; C3-C4-O5-H28 179°; C1-C2-C6-O7 -144°; C9-C10-N11-C12 -73°	45.8

**C=C(CCO)[C@H]1OCC[C@@H]1NC(=O)[C@H]1CC[C@H](O)CN1C**

conformer	shape	relative energy (kJ/mol)
1	C1-C2-C3-C4 -34°; C2-C3-C4-O5 -59°; C3-C4-O5-H28 60°; C1-C2-C6-O7 -13°; C9-C10-N11-C12 178°; C12 on C14 equatorial; O18 on C17 equatorial; C21 on N20 equatorial	0.0
2	C1-C2-C3-C4 -124°; C2-C3-C4-O5 173°; C3-C4-O5-H28 58°; C1-C2-C6-O7 109°; C9-C10-N11-C12 139°; C12 on C14 equatorial; O18 on C17 equatorial; C21 on N20 axial	3.0
3	C1-C2-C3-C4 -114°; C2-C3-C4-O5 178°; C3-C4-O5-H28 63°; C1-C2-C6-O7 -134°; C9-C10-N11-C12 125°; C12 on C14 equatorial; O18 on C17 equatorial; C21 on N20 axial	5.7
4	C1-C2-C3-C4 -18°; C2-C3-C4-O5 -65°; C3-C4-O5-H28 51°; C1-C2-C6-O7 -129°; C9-C10-N11-C12 175°; C12 on C14 equatorial; O18 on C17 equatorial; C21 on N20 axial	6.5
5	C1-C2-C3-C4 3°; C2-C3-C4-O5 -179°; C3-C4-O5-H28 -65°; C1-C2-C6-O7 -8°; C9-C10-N11-C12 -53°; C12 on C14 equatorial; O18 on C17 equatorial; C21 on N20 axial	7.2

**C=C(CCO)c1nn[nH]n1**

conformer	shape	relative energy (kJ/mol)
1	C1-C2-C3-C4 99°; C2-C3-C4-O5 -64°; C3-C4-O5-H17 56°; C1-C2-C6-N7 1°	0.0
2	C1-C2-C3-C4 -99°; C2-C3-C4-O5 64°; C3-C4-O5-H17 -56°; C1-C2-C6-N7 -179°	1.5
3	C1-C2-C3-C4 -115°; C2-C3-C4-O5 -97°; C3-C4-O5-H17 55°; C1-C2-C6-N7 171°; hydrogen bond O5-H···N7 1.98 Å	2.1
4	C1-C2-C3-C4 -114°; C2-C3-C4-O5 -94°; C3-C4-O5-H17 52°; C1-C2-C6-N7 -7°; hydrogen bond O5-H···N10 1.99 Å	4.1
5	C1-C2-C3-C4 -103°; C2-C3-C4-O5 -179°; C3-C4-O5-H17 69°; C1-C2-C6-N7 1°	5.4

18
C=C(CCO)c1nn[nH]n1 conformer 1, 0.0 kJ/mol
C -0.2558 1.2680 1.6108
C -0.0857 0.7232 0.4000
C 1.2408 0.6891 -0.3024
C 1.9271 -0.6651 -0.1382
O 2.2488 -0.9386 1.2133
C -1.2140 0.0741 -0.2711
N -2.4711 -0.0153 0.2419
N -3.1879 -0.6510 -0.6416
N -2.3675 -0.9240 -1.6379
N -1.1271 -0.4993 -1.4682
H 0.5709 1.7548 2.1084
H -1.2160 1.2439 2.1048
H 1.1071 0.8890 -1.3663
H 1.8880 1.4587 0.1169
H 1.3006 -1.4556 -0.5595
H 2.8728 -0.6612 -0.6760
H 1.4386 -0.8733 1.7253
H -2.6695 -1.4173 -2.4601

18
C=C(CCO)c1nn[nH]n1 conformer 2, 1.5 kJ/mol
C 1.4931 0.4693 1.2262
C 0.5708 0.4554 0.2566
C -0.6428 1.3392 0.2704
C -1.8732 0.5891 0.7748
O -1.7328 0.1814 2.1244
C 0.6853 -0.4872 -0.8606
N -0.2083 -0.5409 -1.8821
N 0.2062 -1.4805 -2.6915
N 1.3089 -1.9517 -2.1458
N 1.6613 -1.3813 -1.0096
H 1.4114 1.1689 2.0457
H 2.3388 -0.2025 1.2060
H -0.8465 1.7099 -0.7343
H -0.4589 2.1886 0.9272
H -2.0816 -0.2647 0.1253
H -2.7372 1.2493 0.7511
H -0.9356 -0.3507 2.1880
H 1.8409 -2.6915 -2.5718

18
C=C(CCO)c1nn[nH]n1 conformer 3, 2.1 kJ/mol
C -1.9191 -0.8370 0.7503
C -0.8543 -0.3807 0.0816
C -0.1336 -1.2085 -0.9479
C 1.3165 -1.5867 -0.5963
O 2.2845 -0.7365 -1.1676
C -0.3650 0.9736 0.3595
N 0.7996 1.4717 -0.1274
N 0.9123 2.6950 0.3235
N -0.1647 2.8922 1.0497
N -0.9980 1.8714 1.1138
H -2.3044 -1.8274 0.5550
H -2.4182 -0.2321 1.4929
H -0.7152 -2.1203 -1.0841
H -0.1122 -0.6897 -1.9084
H 1.4269 -1.6404 0.4929
H 1.5246 -2.5782 -0.9939
H 2.0608 0.1656 -0.9060
H -0.3406 3.7680 1.5123

18
C=C(CCO)c1nn[nH]n1 conformer 4, 4.1 kJ/mol
C -1.7312 0.7065 1.3325
C -0.8804 0.1848 0.4412
C -0.7029 -1.3007 0.2740
C 0.6760 -1.8543 0.6656
O 1.5823 -1.9572 -0.4128
C -0.1001 1.0970 -0.3981
N -0.2766 2.4467 -0.4369
N 0.5909 2.9132 -1.2893
N 1.2570 1.8679 -1.7356
N 0.8704 0.7120 -1.2212
H -2.3287 0.0604 1.9592
H -1.8427 1.7749 1.4409
H -1.4603 -1.7804 0.8943
H -0.8963 -1.5959 -0.7597
H 1.0959 -1.2524 1.4788
H 0.5521 -2.8689 1.0390
H 1.6025 -1.1018 -0.8550
H 1.9923 1.9483 -2.4169

**C=C(CCc1ccccc1)c1cnnnc1**

conformer	shape	relative energy (kJ/mol)
1	C1-C2-C3-C4 -107°; C2-C3-C4-C5 -68°; C3-C4-C5-C6 -75°; C1-C2-C11-C12 -144°	0.0
2	C1-C2-C3-C4 -101°; C2-C3-C4-C5 -62°; C3-C4-C5-C6 -76°; C1-C2-C11-C12 -146°	0.2
3	C1-C2-C3-C4 116°; C2-C3-C4-C5 -56°; C3-C4-C5-C6 -71°; C1-C2-C11-C12 -36°	0.4
4	C1-C2-C3-C4 -121°; C2-C3-C4-C5 55°; C3-C4-C5-C6 -107°; C1-C2-C11-C12 37°	0.4
5	C1-C2-C3-C4 -116°; C2-C3-C4-C5 -178°; C3-C4-C5-C6 -83°; C1-C2-C11-C12 33°	3.8

**C=C(CCc1ccccc1)c1ncn(B(O)O)c1/C(Cl)=N/O**

conformer	shape	relative energy (kJ/mol)
1	C1-C2-C3-C4 -129°; C2-C3-C4-C5 52°; C3-C4-C5-C6 48°; C1-C2-C11-N12 -143°; C13-N14-B15-O16 -16°; hydrogen bond O17-H···N21 1.81 Å	0.0
2	C1-C2-C3-C4 -132°; C2-C3-C4-C5 51°; C3-C4-C5-C6 -127°; C1-C2-C11-N12 -143°; C13-N14-B15-O16 162°; hydrogen bond O16-H···N21 1.81 Å	0.2
3	C1-C2-C3-C4 -110°; C2-C3-C4-C5 64°; C3-C4-C5-C6 -89°; C1-C2-C11-N12 23°; C13-N14-B15-O16 -9°	14.6
4	C1-C2-C3-C4 -115°; C2-C3-C4-C5 -177°; C3-C4-C5-C6 -98°; C1-C2-C11-N12 -140°; C13-N14-B15-O16 153°; hydrogen bond O16-H···N21 1.87 Å	21.0
5	C1-C2-C3-C4 -115°; C2-C3-C4-C5 -176°; C3-C4-C5-C6 80°; C1-C2-C11-N12 -147°; C13-N14-B15-O16 9°	27.2

**C=C(CCl)[C@H]1CC[C@]2(N)C[C@@H](O)C[C@H]2C1**

conformer	shape	relative energy (kJ/mol)
1	C1-C2-C3-Cl4 125°; C1-C2-C5-C6 -3°; C7-C8-N9-H25 58°; C10-C11-O12-H30 58°; C2 on C5 equatorial; N9 on C8 axial; C10 on C8 equatorial; C13 on C14 equatorial; hydrogen bond O12-H···N9 2.15 Å	0.0
2	C1-C2-C3-Cl4 118°; C1-C2-C5-C6 -63°; C7-C8-N9-H25 57°; C10-C11-O12-H30 58°; C2 on C5 equatorial; N9 on C8 axial; C10 on C8 equatorial; C13 on C14 equatorial; hydrogen bond O12-H···N9 2.15 Å	2.8
3	C1-C2-C3-Cl4 125°; C1-C2-C5-C6 -2°; C7-C8-N9-H25 70°; C10-C11-O12-H30 -65°; C2 on C5 equatorial; N9 on C8 axial; C10 on C8 equatorial; C13 on C14 equatorial; hydrogen bond N9-H···O12 2.26 Å	8.1
4	C1-C2-C3-Cl4 -115°; C1-C2-C5-C6 -71°; C7-C8-N9-H25 -166°; C10-C11-O12-H30 178°; C2 on C5 equatorial; N9 on C8 axial; C10 on C8 equatorial; C13 on C14 equatorial; hydrogen bond N9-H···O12 2.27 Å	13.1
5	C1-C2-C3-Cl4 5°; C1-C2-C5-C6 -96°; C7-C8-N9-H25 -163°; C10-C11-O12-H30 178°; C2 on C5 equatorial; N9 on C8 axial; C10 on C8 equatorial; C13 on C14 equatorial	14.9